Enthalpies of isomers (computed, isolated molecules, 298.15 K)

**C7H12O (±0.008 eV)**

{"isomer": "O[C@H]1C[C@@H]1C1CCC1", "delta_h_relative_to_the_lowest_isomer_listed_ev": 0.000}
{"isomer": "O[C@H]1C[C@H]1C1CCC1", "delta_h_relative_to_the_lowest_isomer_listed_ev": 0.019}

**C8H14N2 (±0.02 eV)**

{"isomer": "N#CC[C@H]1CCC[C@@H]1CN", "delta_h_relative_to_the_lowest_isomer_listed_ev": 0.000}
{"isomer": "CN(C#N)C1CCCCC1", "delta_h_relative_to_the_lowest_isomer_listed_ev": 0.292}
{"isomer": "C#C[C@H]1CCC[C@@H](N)[C@@H]1N", "delta_h_relative_to_the_lowest_isomer_listed_ev": 1.282}

**C12H23N7O3SSi (±0.015 eV)**

{"isomer": "CO[C@H](CCc1cnsc1)[Si@](C)(c1noc(N)n1)[C@](N)(NN)OC", "delta_h_relative_to_the_lowest_isomer_listed_ev": 0.000}
{"isomer": "CO[C@H](CCc1cnsc1)[Si@@](C)(c1noc(N)n1)[C@](N)(NN)OC", "delta_h_relative_to_the_lowest_isomer_listed_ev": 0.048}
{"isomer": "CO[C@H](CCc1cnsc1)[Si@@](C)(c1noc(N)n1)[C@@](N)(NN)OC", "delta_h_relative_to_the_lowest_isomer_listed_ev": 0.058}
{"isomer": "CO[C@H](CCc1cnsc1)[Si@](C)(c1noc(N)n1)[C@@](N)(NN)OC", "delta_h_relative_to_the_lowest_isomer_listed_ev": 0.064}